Computed torsional energies of COc1ccc(C(C)=N)cc1 (isolated molecules, the rest relaxed at each angle, atoms numbered as in the SMILES, hydrogens last, ±0.4 kJ/mol)

C5-C6-C7-C8 angle (degrees): torsional energy (kJ/mol)
0: 1
30: 0
60: 5
90: 11
120: 5
150: 0
180: 1
210: 0
240: 5
270: 11
300: 5
330: 0